Vibrations (computed, isolated molecules, harmonic)

SCSSC[C@H]1CO1, C4H8OS3

Harmonic vibrations (cm^-1): 35, 49, 92, 139, 148, 208, 228, 244, 278, 365, 439, 528, 712, 719, 753, 792, 793, 857, 912, 956, 981, 1096, 1101, 1162, 1172, 1173, 1229, 1235, 1259, 1291, 1426, 1454, 1456, 1532, 2706, 3048, 3090, 3115, 3117, 3140, 3171, 3213
Zero-point energy: 307.5 kJ/mol
Entropy at 298.15 K (vibrations below 60 cm^-1 counted as 60): 426.1 J/(mol K)
Rotational constants (GHz): 1.645, 0.772, 0.562

C=COCc1nnnc(N)c1Cl, C6H7ClN4O

Harmonic vibrations (cm^-1): 37, 66, 111, 141, 210, 219, 256, 265, 270, 330, 355, 448, 472, 522, 529, 585, 613, 618, 701, 717, 800, 867, 884, 911, 993, 1006, 1014, 1047, 1051, 1107, 1132, 1230, 1243, 1301, 1348, 1359, 1399, 1450, 1477, 1502, 1551, 1597, 1657, 1682, 3062, 3123, 3175, 3212, 3272, 3606, 3740
Zero-point energy: 360.4 kJ/mol
Entropy at 298.15 K (vibrations below 60 cm^-1 counted as 60): 438.2 J/(mol K)
Rotational constants (GHz): 1.183, 0.720, 0.516

N#C[C@](O)(CC1CCC1)c1ccccc1, C13H15NO

Harmonic vibrations (cm^-1): 33, 52, 61, 89, 131, 150, 155, 230, 237, 264, 304, 348, 372, 410, 415, 440, 455, 520, 604, 626, 642, 654, 711, 713, 778, 779, 801, 859, 865, 913, 940, 942, 948, 979, 994, 996, 1011, 1018, 1050, 1056, 1060, 1093, 1111, 1140, 1170, 1178, 1202, 1206, 1217, 1254, 1259, 1266, 1277, 1288, 1305, 1329, 1339, 1361, 1366, 1410, 1481, 1484, 1485, 1491, 1518, 1532, 1633, 1652, 2284, 3040, 3045, 3052, 3058, 3069, 3093, 3115, 3121, 3134, 3182, 3187, 3194, 3202, 3210, 3808
Zero-point energy: 660.6 kJ/mol
Entropy at 298.15 K (vibrations below 60 cm^-1 counted as 60): 490.2 J/(mol K)
Rotational constants (GHz): 0.735, 0.530, 0.408

CC(C)[C@H]1CCC(=O)[C@H](C)C1, C10H18O

Harmonic vibrations (cm^-1): 39, 60, 117, 153, 170, 218, 230, 237, 264, 309, 336, 384, 398, 420, 453, 490, 515, 599, 710, 736, 809, 870, 879, 901, 928, 942, 968, 973, 995, 1030, 1043, 1072, 1107, 1122, 1155, 1168, 1188, 1200, 1223, 1277, 1281, 1288, 1309, 1347, 1355, 1357, 1369, 1373, 1387, 1405, 1406, 1412, 1423, 1475, 1487, 1494, 1503, 1507, 1507, 1511, 1514, 1526, 1769, 2988, 3005, 3015, 3022, 3028, 3032, 3033, 3041, 3072, 3085, 3098, 3099, 3105, 3114, 3117, 3123, 3126, 3128
Zero-point energy: 693.4 kJ/mol
Entropy at 298.15 K (vibrations below 60 cm^-1 counted as 60): 446.3 J/(mol K)
Rotational constants (GHz): 1.964, 0.686, 0.578